Electron affinities of radicals (computed, gas phase, 298.15 K, ±0.6 kcal/mol)

radical: anion | electron affinity (kcal/mol)
- [C]#CCC=CC1CC1c1ccc(C)cc1: [C-]#CCC=CC1CC1c1ccc(C)cc1 | 70.6
- [CH2]C(=O)OC(C=C)c1ccc(OC)cc1: C=CC(OC([CH2-])=O)c1ccc(OC)cc1 | 44.7
- C=CC(=O)[CH]C(=O)c1ccc(C(F)(F)F)cc1: C=CC(=O)[CH-]C(=O)c1ccc(C(F)(F)F)cc1 | 77.1